# Isomers (calculated, isolated molecules, 298.15 K)

## C19H29NOS (±1.3 kJ/mol)

isomer: enthalpy above the lowest of these (kJ/mol)
CC(C)(C)[C@]12CC[C@H](Oc3ccccc3)[C@H]1SCCC[C@@H]2N: 0
CC(C)(C)[C@]12CC[C@@H](Oc3ccccc3)[C@H]1SCCC[C@H]2N: 11
CC(C)(C)[C@]12CC[C@H](Oc3ccccc3)[C@@H]1SCCC[C@H]2N: 29
CC(C)(C)[C@]12CC[C@H](Oc3ccccc3)[C@@H]1SCCC[C@@H]2N: 44

## C7H12BClO3 (±0.9 kJ/mol)

C=C[C@H](OC/C=C/CCl)B(O)O: 0
C=C[C@H](OC/C=C\CCl)B(O)O: 4

## C11H14O (±0.9 kJ/mol)

OCCC/C=C/c1ccccc1: 0
OCCC/C=C\c1ccccc1: 5

## C3H7NO2 (±0.7 kJ/mol)

CN(C)/C=[O+]\[O-]: 0
CN(C)/C=[O+]/[O-]: 7

## C12H17N5 (±1.1 kJ/mol)

C(=N\c1ccnnc1)/[C@]12CCC[C@H]1CNCN2: 0
C(=N/c1ccnnc1)/[C@]12CCC[C@H]1CNCN2: 8
C(=N\c1ccnnc1)/[C@]12CCC[C@@H]1CNCN2: 10
C(=N/c1ccnnc1)/[C@]12CCC[C@@H]1CNCN2: 25

## C6H10N2S2 (±1.9 kJ/mol)

CSc1c[nH]c([C@H](N)S)c1: 0
CSc1csc(N(C)C)n1: 12
CSc1nc(N(C)C)cs1: 18
CSc1nnc(C(C)C)s1: 22